# Effects of one substituent (calculated, gas phase, 298.15 K, ±3 kJ/mol)

## Bond dissociation enthalpy

substituent,molecule,product,bond dissociation enthalpy (kJ/mol)
trifluoromethoxy,O=C(O)C(=O)C(=O)OC(F)(F)F,O=[C]C(=O)O + O=[C]OC(F)(F)F,311.4
4-cyanophenyl,N#Cc1ccc(C(=O)C(=O)C(=O)O)cc1,N#Cc1ccc([C]=O)cc1 + O=[C]C(=O)O,296.2
methyl,CC(=O)C(=O)C(=O)O,C[C]=O + O=[C]C(=O)O,296.6
H,O=CC(=O)C(=O)O,[CH]=O + O=[C]C(=O)O,288.0
methylthio,CSC(=O)C(=O)C(=O)O,CS[C]=O + O=[C]C(=O)O,287.2

## Hydrolysis of the C(=O)-N bond with O

substituent,molecule,product,reaction enthalpy (kJ/mol)
bromo,CC(Br)NC(=O)c1ccccc1,CC(N)Br + O=C(O)c1ccccc1,2.7
dimethylamino,CC(NC(=O)c1ccccc1)N(C)C,CC(N)N(C)C + O=C(O)c1ccccc1,23.1
ethyl,CCC(C)NC(=O)c1ccccc1,CCC(C)N + O=C(O)c1ccccc1,23.0
cyclopropyl,CC(NC(=O)c1ccccc1)C1CC1,CC(N)C1CC1 + O=C(O)c1ccccc1,21.7
methylsulfonyl,CC(NC(=O)c1ccccc1)S(C)(=O)=O,CC(N)S(C)(=O)=O + O=C(O)c1ccccc1,19.7